Distorted molecules: computed positions (Å) and forces (eV/Å, ±0.009); atoms in the order of the SMILES, hydrogens last

CC(=O)OCC(O)(O)[Si](C)(C)C:

Energy above the relaxed shape: 4.10 eV

atom,x (Å),y (Å),z (Å),Fx (eV/Å),Fy (eV/Å),Fz (eV/Å)
C1,3.05,1.33,-1.35,6.81,-1.44,-9.94
C2,2.57,1.19,-0.13,-4.59,-2.58,7.32
O3,3.13,0.75,0.90,-1.94,2.14,-2.98
O4,1.10,1.41,-0.28,4.49,-0.32,2.81
C5,0.53,1.34,1.06,-3.06,2.95,-3.68
C6,-0.04,0.01,1.20,0.76,-2.90,2.34
O7,1.10,-0.98,1.27,-1.08,1.51,0.43
O8,-0.69,0.10,2.48,3.45,7.85,-3.25
Si9,-1.21,-0.68,-0.11,-2.45,1.47,-0.60
C10,-0.35,-0.95,-1.73,-2.84,-5.05,1.30
C11,-2.65,0.64,-0.28,0.50,-2.29,-4.08
C12,-2.08,-2.16,0.57,0.72,-2.72,-0.93
H13,4.22,0.95,-1.31,-2.58,1.71,-0.20
H14,2.73,0.51,-2.16,-0.12,1.44,2.19
H15,2.90,2.26,-1.97,0.31,-0.89,1.38
H16,-0.26,2.13,0.82,0.42,-1.17,1.49
H17,1.10,1.66,1.90,1.07,0.14,0.44
H18,1.83,-0.48,1.71,-0.63,-0.67,-0.50
H19,-1.00,-0.63,2.77,-3.10,-7.86,2.59
H20,0.12,-0.13,-2.05,1.32,3.55,-2.01
H21,0.44,-1.64,-1.50,0.37,-0.43,0.12
H22,-1.07,-1.56,-2.40,1.25,1.60,0.62
H23,-3.45,0.30,-1.17,1.95,0.73,2.57
H24,-3.11,0.86,0.63,-1.11,0.32,1.62
H25,-2.17,1.51,-0.67,0.04,0.86,-0.19
H26,-2.64,-2.00,1.49,-0.15,0.22,0.03
H27,-1.25,-2.89,0.82,-0.96,0.48,-0.09
H28,-2.76,-2.75,-0.18,1.15,1.35,1.22

COc1ccc([C@H]2C=C2P(C)C)cc1:

Energy above the relaxed shape: 0.50 eV

atom,x (Å),y (Å),z (Å),Fx (eV/Å),Fy (eV/Å),Fz (eV/Å)
C1,3.59,-1.52,3.00,-1.21,-1.78,0.58
O2,2.20,-1.22,3.07,0.03,-0.02,-1.52
C3,1.58,-1.16,1.83,0.58,-0.01,0.23
C4,2.19,-1.40,0.59,0.31,0.05,1.02
C5,1.41,-1.30,-0.57,2.55,-0.45,-1.41
C6,0.11,-0.97,-0.59,-2.50,0.38,1.25
C7,-0.67,-0.85,-1.85,-0.14,-0.47,-0.55
C8,-2.20,-0.96,-1.90,3.40,3.03,-0.34
C9,-1.67,0.25,-2.05,-1.07,-1.10,0.47
P10,-1.80,2.01,-2.30,-0.67,0.36,0.11
C11,-0.60,2.60,-1.02,-2.26,0.63,0.67
C12,-3.46,2.38,-1.47,2.08,-0.44,0.24
C13,-0.51,-0.78,0.68,0.40,0.37,-0.73
C14,0.24,-0.83,1.85,-1.64,-0.15,1.01
H15,3.74,-2.52,2.53,-0.04,0.66,0.32
H16,4.12,-0.80,2.44,0.69,0.92,-0.40
H17,3.87,-1.58,4.05,0.47,0.15,-0.04
H18,3.25,-1.62,0.52,-0.43,0.01,-0.09
H19,1.93,-1.46,-1.54,-0.33,0.05,0.66
H20,-0.10,-1.16,-2.74,-0.18,-0.01,0.33
H21,-3.02,-1.55,-1.80,-1.85,-1.43,0.19
H22,0.34,2.23,-1.30,1.57,-0.21,-0.33
H23,-0.88,2.18,-0.04,0.22,0.23,-0.24
H24,-0.66,3.71,-0.98,0.33,-0.84,-0.10
H25,-3.47,1.99,-0.46,0.06,-0.03,0.38
H26,-4.23,1.92,-2.00,-1.02,-0.46,-0.88
H27,-3.57,3.44,-1.46,-0.23,0.71,-0.01
H28,-1.57,-0.51,0.70,0.22,-0.15,0.17
H29,-0.28,-0.71,2.83,0.68,0.01,-1.02